**Computed reaction thermochemistry (isolated molecules, 298.15 K, machine-learned potential, ±0.7 kcal/mol)**

reaction: type; heat of reaction (kcal/mol); ΔG (kcal/mol)
CN(C)c1ccc(C(N)=O)cn1 + C ⇌ Cc1ccc(N(C)C)nc1 + NC=O: exchange of groups with methane; 9.9; 7.1
CN(C)c1ccc(C(N)=O)nc1 + ClCl ⇌ CN(CCl)c1ccc(C(N)=O)nc1 + Cl: chlorination of a saturated carbon; -32.2; -31.3
CN(C)c1ccc(C2CC2)cn1 + ClCl ⇌ CN(C)c1ccc(C2CC2)c(Cl)n1 + Cl: chlorination of the aromatic ring; -31.6; -31.2
CN(C)c1ccc(C2CC2)nc1 + [H][H] ⇌ CCCc1ccc(N(C)C)cn1: opening of the three-membered ring with hydrogen; -36.1; -28.4